# Bonds broken and formed, calculated (isolated molecules, 298.15 K, bond dissociation enthalpies in kJ/mol, ±1.8 kJ/mol)

OCC=CP + hydrogen chloride, Cl → OCCl + C=CP: ΔH 27.7 kJ/mol
  broken: C-C in OCC=CP 400.6, Cl-H in hydrogen chloride, Cl 431.1
  formed: C-Cl in OCCl 348.1, C-H in C=CP 455.9

PC=CC1CO1 + hydrogen bromide, Br → bromooxirane, BrC1CO1 + C=CP: ΔH 42.5 kJ/mol
  broken: C-C in PC=CC1CO1 444.3, Br-H in hydrogen bromide, Br 364.7
  formed: C-Br in bromooxirane, BrC1CO1 310.6, C-H in C=CP 455.9